Enthalpies of homolysis of CCC1CC(N(C)C)CCC1S(C)(=O)=O, calculated (isolated molecules, 298.15 K, from a machine-learned potential, ±0.6 kcal/mol)

bond  radicals formed                                         enthalpy of homolysis (kcal/mol)
C-C   methyl radical, [CH3] + [CH2]C1CC(N(C)C)CCC1S(C)(=O)=O  88.9
C-C   ethyl radical, [CH2]C + CN(C)C1C[CH]C(S(C)(=O)=O)CC1    87.0
C-N   CCC1C[CH]CCC1S(C)(=O)=O + C[N]C                         78.3
C-N   CCC1CC([N]C)CCC1S(C)(=O)=O + methyl radical, [CH3]      77.4
C-S   CCC1[CH]CCC(N(C)C)C1 + C[S](=O)=O                       71.0
C-S   CCC1CC(N(C)C)CCC1[S](=O)=O + methyl radical, [CH3]      69.5
C-H   [CH2]CC1CC(N(C)C)CCC1S(C)(=O)=O + hydrogen atom, [H]    100.7
C-H   C[CH]C1CC(N(C)C)CCC1S(C)(=O)=O + hydrogen atom, [H]     97.8
C-H   CC[C]1CC(N(C)C)CCC1S(C)(=O)=O + hydrogen atom, [H]      94.7
C-H   CCC1[CH]C(N(C)C)CCC1S(C)(=O)=O + hydrogen atom, [H]     98.7
C-H   CCC1C[C](N(C)C)CCC1S(C)(=O)=O + hydrogen atom, [H]      92.6
C-H   [CH2]N(C)C1CCC(S(C)(=O)=O)C(CC)C1 + hydrogen atom, [H]  92.3
C-H   CCC1CC(N(C)C)[CH]CC1S(C)(=O)=O + hydrogen atom, [H]     99.1
C-H   CCC1CC(N(C)C)C[CH]C1S(C)(=O)=O + hydrogen atom, [H]     98.2
C-H   CCC1CC(N(C)C)CC[C]1S(C)(=O)=O + hydrogen atom, [H]      97.1
C-H   [CH2]S(=O)(=O)C1CCC(N(C)C)CC1CC + hydrogen atom, [H]    104.7